Distorted molecules, calculated positions (Å) and forces (eV/Å, ±0.009). Atoms in the order of the SMILES, hydrogens last

C1CC([C@@H]2C[C@@H]3CCC[C@H]2C3)C1

Energy above the relaxed shape: 0.315 eV

atom,x (Å),y (Å),z (Å),Fx (eV/Å),Fy (eV/Å),Fz (eV/Å)
C1,0.111,2.773,2.311,0.467,0.975,-0.405
C2,0.637,2.472,0.891,0.676,0.242,-0.365
C3,-0.001,1.067,1.004,0.386,0.146,-0.983
C4,-0.649,0.456,-0.215,0.054,-0.018,-0.097
C5,-1.404,-0.877,0.043,0.011,-0.010,-0.003
C6,-1.017,-1.805,-1.129,0.012,0.004,-0.002
C7,0.182,-2.687,-0.773,0.000,0.010,0.003
C8,1.332,-1.853,-0.205,0.004,-0.022,0.008
C9,1.582,-0.571,-1.004,0.014,-0.002,-0.003
C10,0.287,0.145,-1.400,-0.027,-0.014,0.002
C11,-0.583,-0.814,-2.213,-0.002,0.004,0.014
C12,-0.889,1.697,2.035,-1.183,-3.209,4.259
H13,-0.269,3.772,2.514,0.073,0.037,-0.015
H14,0.852,2.516,3.066,-0.129,-0.141,0.015
H15,1.708,2.537,0.711,0.068,0.038,-0.056
H16,0.112,3.069,0.143,-0.007,-0.008,0.003
H17,0.721,0.380,1.450,-0.117,0.037,0.127
H18,-1.378,1.187,-0.584,0.015,0.001,0.009
H19,-1.130,-1.313,1.006,-0.006,-0.002,0.003
H20,-2.480,-0.710,0.066,-0.011,0.000,0.003
H21,-1.852,-2.431,-1.444,-0.007,-0.002,-0.005
H22,0.510,-3.212,-1.675,-0.002,0.003,0.007
H23,-0.109,-3.450,-0.047,0.001,0.003,-0.007
H24,2.245,-2.451,-0.163,-0.006,0.010,-0.003
H25,1.095,-1.592,0.828,-0.001,-0.001,-0.001
H26,2.122,-0.814,-1.924,0.001,0.004,0.011
H27,2.229,0.097,-0.431,-0.006,-0.002,-0.009
H28,0.535,1.056,-1.950,0.001,-0.001,0.003
H29,-0.047,-1.294,-3.033,0.005,-0.006,-0.012
H30,-1.446,-0.288,-2.628,-0.001,0.001,-0.002
H31,-1.843,2.011,1.694,-0.677,0.563,-0.686
H32,-1.143,0.996,2.972,0.399,1.358,-1.815

N#C[C@H]1C=C[C@@H](CF)C=C1

Energy above the relaxed shape: 5.592 eV

atom,x (Å),y (Å),z (Å),Fx (eV/Å),Fy (eV/Å),Fz (eV/Å)
N1,0.346,-2.553,-2.998,-1.049,-1.891,-1.530
C2,0.718,-1.593,-2.510,3.179,3.078,4.439
C3,1.327,-0.538,-1.329,-6.358,4.161,-10.324
C4,0.047,0.537,-1.519,-2.280,4.497,3.542
C5,-0.541,1.208,-0.259,-0.180,-1.453,-5.837
C6,-0.263,0.592,1.062,-5.927,6.653,0.693
C7,-1.655,0.235,1.644,6.960,-8.446,1.201
F8,-1.356,-0.203,3.038,-0.638,0.890,-1.503
C9,0.691,-0.334,1.089,5.204,-5.168,-3.886
C10,1.353,-0.857,-0.050,1.029,-2.434,9.847
H11,1.994,0.191,-1.780,1.229,-1.074,-0.054
H12,-0.260,1.200,-2.501,1.168,-2.386,2.182
H13,-1.512,1.954,-0.410,2.905,-1.910,0.391
H14,-0.022,1.357,1.819,0.457,0.441,-0.363
H15,-1.832,-0.756,1.166,-1.082,0.989,0.165
H16,-2.343,0.887,1.706,-4.759,4.773,0.049
H17,1.032,-0.604,2.041,0.548,-0.899,0.998
H18,2.163,-1.551,0.232,-0.404,0.180,-0.011

C=CC(=O)CCC(N)=O

Energy above the relaxed shape: 0.528 eV

atom,x (Å),y (Å),z (Å),Fx (eV/Å),Fy (eV/Å),Fz (eV/Å)
C1,-0.317,2.961,-0.535,-0.101,0.430,-0.106
C2,-0.553,2.210,0.544,0.023,1.001,-0.750
C3,-0.083,0.866,0.597,-2.060,-3.919,6.577
O4,-0.423,0.192,1.704,1.265,2.564,-4.188
C5,0.728,0.174,-0.390,0.636,0.120,-1.238
C6,1.065,-1.290,-0.124,-0.108,0.062,0.208
C7,-0.108,-2.196,-0.449,-0.109,-0.021,0.076
N8,-0.910,-2.513,0.601,0.055,0.009,-0.005
O9,-0.298,-2.609,-1.578,0.026,0.001,-0.048
H10,0.225,2.582,-1.389,0.013,-0.008,-0.003
H11,-0.668,3.980,-0.588,-0.001,0.037,-0.049
H12,-1.103,2.599,1.390,0.084,-0.252,-0.001
H13,0.216,0.275,-1.350,0.159,-0.078,-0.217
H14,1.645,0.763,-0.472,0.138,-0.069,-0.192
H15,1.380,-1.413,0.911,-0.010,0.014,-0.004
H16,1.875,-1.594,-0.781,-0.015,0.066,-0.031
H17,-1.766,-2.992,0.386,-0.005,-0.001,-0.006
H18,-0.872,-1.933,1.422,0.010,0.046,-0.019